**Computed reaction energies (isolated molecules, 298.15 K, ±0.6 kcal/mol)**

reaction: type; heat of reaction (kcal/mol); ΔG (kcal/mol)
- Nc1ccc(C2OCOO2)cc1 + nitric acid, O[N+](=O)[O-] = Nc1ccc(C2OCOO2)c([N+](=O)[O-])c1 + water, O: nitration of the aromatic ring with nitric acid; -26.7; -24.7
- Nc1ccc(C2OCOO2)cc1 + nitric acid, O[N+](=O)[O-] = Nc1ccc(C2OCOO2)cc1[N+](=O)[O-] + water, O: nitration of the aromatic ring with nitric acid; -31.9; -30.9
- Nc1ccc(C2OCOO2)cc1 + chlorine, ClCl = Nc1ccc(C2OCOO2)cc1Cl + hydrogen chloride, Cl: chlorination of the aromatic ring; -30.2; -29.5
- Nc1ccc(C2OCOO2)cc1 + chlorine, ClCl = Nc1ccc(C2(Cl)OCOO2)cc1 + hydrogen chloride, Cl: chlorination of a saturated carbon; -31.5; -30.6
- Nc1ccc(C2OCOO2)cc1 + chlorine, ClCl = Nc1ccc(C2OCOO2)c(Cl)c1 + hydrogen chloride, Cl: chlorination of the aromatic ring; -28.3; -27.6
- Nc1ccc(C2OCOO2)cc1 + chlorine, ClCl = Nc1ccc(C2OOC(Cl)O2)cc1 + hydrogen chloride, Cl: chlorination of a saturated carbon; -33.8; -32.9
- O=C(O)C1OCOO1 + chlorine, ClCl = O=C(O)C1(Cl)OCOO1 + hydrogen chloride, Cl: chlorination of a saturated carbon; -28.4; -27.6
- O=C(O)C1OCOO1 + chlorine, ClCl = O=C(O)C1OOC(Cl)O1 + hydrogen chloride, Cl: chlorination of a saturated carbon; -31.7; -31.1
- O=C(O)C1OCOO1 + methanol, CO = COC(=O)C1OCOO1 + water, O: esterification with methanol; -5.5; -4.4
- O=C(O)C1OCOO1 + methylamine, CN = CNC(=O)C1OCOO1 + water, O: condensation of the acid with methylamine; -10.5; -9.9
- O=C(O)C1OCOO1 = C1OCOO1 + carbon dioxide, O=C=O: loss of carbon dioxide; -10.2; -20.2
- O=C(O)C1OCOO1 + methane, C = CC1OCOO1 + formic acid, O=CO: exchange of groups with methane; -0.6; -2.4
- O=C(O)CC1OCOO1 + methylamine, CN = CNC(=O)CC1OCOO1 + water, O: condensation of the acid with methylamine; -7.3; -6.7
- O=C(O)CC1OCOO1 + methane, C = acetic acid, CC(=O)O + CC1OCOO1: exchange of groups with methane; 0.2; -2.3
- O=C(O)CC1OCOO1 + chlorine, ClCl = O=C(O)C(Cl)C1OCOO1 + hydrogen chloride, Cl: chlorination of a saturated carbon; -21.3; -21.0
- O=C(O)CC1OCOO1 + methane, C = CCC1OCOO1 + formic acid, O=CO: exchange of groups with methane; 7.8; 5.9
- O=C(O)CC1OCOO1 + chlorine, ClCl = O=C(O)CC1OOC(Cl)O1 + hydrogen chloride, Cl: chlorination of a saturated carbon; -32.0; -31.4
- O=C(O)CC1OCOO1 = CC1OCOO1 + carbon dioxide, O=C=O: loss of carbon dioxide; -8.9; -19.4
- O=C(O)CC1OCOO1 + methanol, CO = COC(=O)CC1OCOO1 + water, O: esterification with methanol; -5.1; -3.9
- O=CC1OCOO1 + methanol, CO = COC(O)C1OCOO1: addition of methanol to the carbonyl group; -15.2; -2.3
- O=CC1OCOO1 + hydrogen peroxide, OO = O=C(O)C1OCOO1 + water, O: oxidation of the C(=O)-H group with hydrogen peroxide; -86.0; -84.5
- O=CC1OCOO1 + hydrogen cyanide, C#N = N#CC(O)C1OCOO1: addition of hydrogen cyanide to the carbonyl group; -16.4; -5.0
- O=CC1OCOO1 + hydroxylamine, NO = ON=CC1OCOO1 + water, O: oxime formation; -15.5; -13.9
- O=CC1OCOO1 + methane, C = formaldehyde, C=O + CC1OCOO1: exchange of groups with methane; 3.1; 2.2
- O=CC1OCOO1 + chlorine, ClCl = O=CC1(Cl)OCOO1 + hydrogen chloride, Cl: chlorination of a saturated carbon; -29.7; -29.1
- O=CC1OCOO1 + hydrogen, [H][H] = OCC1OCOO1: hydrogenation of the C=O bond; -23.5; -14.3
- O=CC1OCOO1 + chlorine, ClCl = O=CC1OOC(Cl)O1 + hydrogen chloride, Cl: chlorination of a saturated carbon; -31.1; -30.6